Calculated bond strengths (isolated molecules, 298.15 K, some bonds left out, machine-learned potential, ±0.02 eV):

CN1CCCC1:

bond: radicals formed | bond dissociation enthalpy (eV)
C-N: methyl radical, [CH3] + C1CC[N]C1 | 3.350
C-H: CN1[CH]CCC1 + hydrogen atom, [H] | 3.943
C-H: [CH2]N1CCCC1 + hydrogen atom, [H] | 4.030
C-H: CN1C[CH]CC1 + hydrogen atom, [H] | 4.234

COC(=O)C1CCN(Br)C1:

Br-N: COC(=O)C1CC[N]C1 + bromine atom, [Br] | 1.958
C-O: methyl radical, [CH3] + [O]C(=O)C1CCN(Br)C1 | 3.822
C-H: COC(=O)[C]1CCN(Br)C1 + hydrogen atom, [H] | 3.938
C-C: CO[C]=O + BrN1C[CH]CC1 | 3.959
C-H: COC(=O)C1[CH]CN(Br)C1 + hydrogen atom, [H] | 4.299
C-H: [CH2]OC(=O)C1CCN(Br)C1 + hydrogen atom, [H] | 4.315
C-O: methoxy radical, C[O] + O=[C]C1CCN(Br)C1 | 4.380